## Enthalpies of isomers, computed (isolated molecules, 298.15 K)

### C6H11NO3S2 (±0.5 kcal/mol)

| isomer | enthalpy above the lowest of these (kcal/mol) |
| --- | --- |
| CS(=O)(=O)[C@@H]1CCN(S)C(=O)C1 | 24.5 |
| CSN1C[C@@H](S(C)(=O)=O)CC1=O | 22.7 |
| CS[C@@H]1CC(=O)N(S(C)(=O)=O)C1 | 16.3 |
| CS(=O)(=O)N1CC[C@@H](S)CC1=O | 15.3 |
| CC(=O)OC[C@@H](S)C(=O)NCS | 0.0 |

### C10H13N3O4S (±0.8 kcal/mol)

| isomer | enthalpy above the lowest of these (kcal/mol) |
| --- | --- |
| COC(=O)c1c(C/C=N/O)cnnc1OCSC | 55.6 |
| CS(=O)(=O)c1cc2c(cn1)[C@@](CN)([N+](=O)[O-])CC2 | 53.8 |
| COC(=O)/C(=C\c1ncc(N)c(C)n1)S(C)(=O)=O | 0.0 |

### C4H11BO3Si (±0.4 kcal/mol)

| isomer | enthalpy above the lowest of these (kcal/mol) |
| --- | --- |
| O=CC[C@@H](C[SiH3])B(O)O | 18.9 |
| CC(=O)CC[SiH2]B(O)O | 17.3 |
| C=CC[SiH2]OCB(O)O | 0.0 |

### C9H18N2OS (±0.2 kcal/mol)

| isomer | enthalpy above the lowest of these (kcal/mol) |
| --- | --- |
| CS[C@@H]1CC[C@H](C(N)=O)[C@@H](CN)C1 | 1.3 |
| CS[C@@H]1CC[C@@H](C(N)=O)[C@@H](CN)C1 | 0.8 |
| CS[C@@H]1CC[C@H](C(N)=O)[C@H](CN)C1 | 0.8 |
| CS[C@@H]1CC[C@@H](C(N)=O)[C@H](CN)C1 | 0.0 |